Bond strengths (calculated, isolated molecules, 298.15 K, some bonds left out, from a machine-learned potential, ±0.02 eV)

CC(=O)NN1CCOC(N)C1

{"bond": "N-H", "radicals_formed": "CC(=O)NN1CCOC([NH])C1 + hydrogen atom, [H]", "bond_dissociation_enthalpy_ev": 4.478}
{"bond": "C-H", "radicals_formed": "[CH2]C(=O)NN1CCOC(N)C1 + hydrogen atom, [H]", "bond_dissociation_enthalpy_ev": 4.263}
{"bond": "C-H", "radicals_formed": "CC(=O)NN1C[CH]OC(N)C1 + hydrogen atom, [H]", "bond_dissociation_enthalpy_ev": 4.208}
{"bond": "C-H", "radicals_formed": "CC(=O)NN1[CH]COC(N)C1 + hydrogen atom, [H]", "bond_dissociation_enthalpy_ev": 4.187}
{"bond": "C-H", "radicals_formed": "CC(=O)NN1[CH]C(N)OCC1 + hydrogen atom, [H]", "bond_dissociation_enthalpy_ev": 4.176}
{"bond": "C-H", "radicals_formed": "CC(=O)NN1CCO[C](N)C1 + hydrogen atom, [H]", "bond_dissociation_enthalpy_ev": 4.133}
{"bond": "C-N", "radicals_formed": "CC(=O)NN1C[CH]OCC1 + amino radical, [NH2]", "bond_dissociation_enthalpy_ev": 3.985}
{"bond": "C-C", "radicals_formed": "methyl radical, [CH3] + NC1CN(N[C]=O)CCO1", "bond_dissociation_enthalpy_ev": 3.796}
{"bond": "N-H", "radicals_formed": "CC(=O)[N]N1CCOC(N)C1 + hydrogen atom, [H]", "bond_dissociation_enthalpy_ev": 3.666}
{"bond": "C-N", "radicals_formed": "acetyl radical, C[C]=O + [NH]N1CCOC(N)C1", "bond_dissociation_enthalpy_ev": 3.297}
{"bond": "N-N", "radicals_formed": "CC([NH])=O + NC1C[N]CCO1", "bond_dissociation_enthalpy_ev": 3.109}

Fc1ccc[nH]1

{"bond": "C-F", "radicals_formed": "fluorine atom, [F] + [c]1ccc[nH]1", "bond_dissociation_enthalpy_ev": 5.594}
{"bond": "C-H", "radicals_formed": "Fc1[c]cc[nH]1 + hydrogen atom, [H]", "bond_dissociation_enthalpy_ev": 5.255}
{"bond": "C-H", "radicals_formed": "Fc1cc[c][nH]1 + hydrogen atom, [H]", "bond_dissociation_enthalpy_ev": 5.219}
{"bond": "C-H", "radicals_formed": "Fc1c[c]c[nH]1 + hydrogen atom, [H]", "bond_dissociation_enthalpy_ev": 5.178}
{"bond": "N-H", "radicals_formed": "FC1=CC=C[N]1 + hydrogen atom, [H]", "bond_dissociation_enthalpy_ev": 3.730}

CC(=O)Nc1ccc(CO)nn1

{"bond": "C-H", "radicals_formed": "CC(=O)Nc1[c]cc(CO)nn1 + hydrogen atom, [H]", "bond_dissociation_enthalpy_ev": 4.907}
{"bond": "C-N", "radicals_formed": "CC([NH])=O + OCc1cc[c]nn1", "bond_dissociation_enthalpy_ev": 4.873}
{"bond": "C-H", "radicals_formed": "CC(=O)Nc1c[c]c(CO)nn1 + hydrogen atom, [H]", "bond_dissociation_enthalpy_ev": 4.857}
{"bond": "N-H", "radicals_formed": "CC(=O)[N]c1ccc(CO)nn1 + hydrogen atom, [H]", "bond_dissociation_enthalpy_ev": 4.619}
{"bond": "O-H", "radicals_formed": "CC(=O)Nc1ccc(C[O])nn1 + hydrogen atom, [H]", "bond_dissociation_enthalpy_ev": 4.611}
{"bond": "C-C", "radicals_formed": "CC(=O)Nc1cc[c]nn1 + [CH2]O", "bond_dissociation_enthalpy_ev": 4.324}
{"bond": "C-H", "radicals_formed": "[CH2]C(=O)Nc1ccc(CO)nn1 + hydrogen atom, [H]", "bond_dissociation_enthalpy_ev": 4.251}
{"bond": "C-C", "radicals_formed": "methyl radical, [CH3] + O=[C]Nc1ccc(CO)nn1", "bond_dissociation_enthalpy_ev": 3.884}
{"bond": "C-N", "radicals_formed": "acetyl radical, C[C]=O + [NH]c1ccc(CO)nn1", "bond_dissociation_enthalpy_ev": 3.838}
{"bond": "C-O", "radicals_formed": "[CH2]c1ccc(NC(C)=O)nn1 + hydroxyl radical, [OH]", "bond_dissociation_enthalpy_ev": 3.653}
{"bond": "C-H", "radicals_formed": "CC(=O)Nc1ccc([CH]O)nn1 + hydrogen atom, [H]", "bond_dissociation_enthalpy_ev": 3.476}

OC(COC(F)(F)F)C(O)c1ccco1

{"bond": "C-F", "radicals_formed": "OC(CO[C](F)F)C(O)c1ccco1 + fluorine atom, [F]", "bond_dissociation_enthalpy_ev": 5.602}
{"bond": "C-H", "radicals_formed": "OC(COC(F)(F)F)C(O)c1[c]cco1 + hydrogen atom, [H]", "bond_dissociation_enthalpy_ev": 5.253}
{"bond": "C-H", "radicals_formed": "OC(COC(F)(F)F)C(O)c1cc[c]o1 + hydrogen atom, [H]", "bond_dissociation_enthalpy_ev": 5.213}
{"bond": "C-H", "radicals_formed": "OC(COC(F)(F)F)C(O)c1c[c]co1 + hydrogen atom, [H]", "bond_dissociation_enthalpy_ev": 5.203}
{"bond": "O-H", "radicals_formed": "[O]C(COC(F)(F)F)C(O)c1ccco1 + hydrogen atom, [H]", "bond_dissociation_enthalpy_ev": 4.735}
{"bond": "O-H", "radicals_formed": "[O]C(c1ccco1)C(O)COC(F)(F)F + hydrogen atom, [H]", "bond_dissociation_enthalpy_ev": 4.707}
{"bond": "C-C", "radicals_formed": "O[CH]C(O)COC(F)(F)F + [c]1ccco1", "bond_dissociation_enthalpy_ev": 4.676}
{"bond": "C-O", "radicals_formed": "[O]CC(O)C(O)c1ccco1 + F[C](F)F", "bond_dissociation_enthalpy_ev": 4.505}
{"bond": "C-H", "radicals_formed": "OC([CH]OC(F)(F)F)C(O)c1ccco1 + hydrogen atom, [H]", "bond_dissociation_enthalpy_ev": 4.370}
{"bond": "C-O", "radicals_formed": "[CH2]C(O)C(O)c1ccco1 + [O]C(F)(F)F", "bond_dissociation_enthalpy_ev": 4.325}
{"bond": "C-O", "radicals_formed": "hydroxyl radical, [OH] + OC([CH]COC(F)(F)F)c1ccco1", "bond_dissociation_enthalpy_ev": 4.293}
{"bond": "C-H", "radicals_formed": "O[C](COC(F)(F)F)C(O)c1ccco1 + hydrogen atom, [H]", "bond_dissociation_enthalpy_ev": 4.079}
{"bond": "C-C", "radicals_formed": "O[CH]C(O)c1ccco1 + [CH2]OC(F)(F)F", "bond_dissociation_enthalpy_ev": 3.826}
{"bond": "C-O", "radicals_formed": "OC([CH]c1ccco1)COC(F)(F)F + hydroxyl radical, [OH]", "bond_dissociation_enthalpy_ev": 3.577}
{"bond": "C-H", "radicals_formed": "O[C](c1ccco1)C(O)COC(F)(F)F + hydrogen atom, [H]", "bond_dissociation_enthalpy_ev": 3.565}
{"bond": "C-C", "radicals_formed": "O[CH]COC(F)(F)F + O[CH]c1ccco1", "bond_dissociation_enthalpy_ev": 3.102}

CC(CCCN)O[N+](=O)[O-]

{"bond": "C-H", "radicals_formed": "[CH2]C(CCCN)O[N+](=O)[O-] + hydrogen atom, [H]", "bond_dissociation_enthalpy_ev": 4.461}
{"bond": "C-H", "radicals_formed": "CC([CH]CCN)O[N+](=O)[O-] + hydrogen atom, [H]", "bond_dissociation_enthalpy_ev": 4.321}
{"bond": "N-H", "radicals_formed": "CC(CCC[NH])O[N+](=O)[O-] + hydrogen atom, [H]", "bond_dissociation_enthalpy_ev": 4.311}
{"bond": "C-H", "radicals_formed": "CC(C[CH]CN)O[N+](=O)[O-] + hydrogen atom, [H]", "bond_dissociation_enthalpy_ev": 4.303}
{"bond": "C-H", "radicals_formed": "CC(CC[CH]N)O[N+](=O)[O-] + hydrogen atom, [H]", "bond_dissociation_enthalpy_ev": 3.987}
{"bond": "C-C", "radicals_formed": "[CH2]C(C)O[N+](=O)[O-] + [CH2]CN", "bond_dissociation_enthalpy_ev": 3.945}
{"bond": "C-C", "radicals_formed": "methyl radical, [CH3] + NCCC[CH]O[N+](=O)[O-]", "bond_dissociation_enthalpy_ev": 3.926}
{"bond": "C-N", "radicals_formed": "[CH2]CCC(C)O[N+](=O)[O-] + amino radical, [NH2]", "bond_dissociation_enthalpy_ev": 3.722}
{"bond": "C-O", "radicals_formed": "C[CH]CCCN + [O][N+](=O)[O-]", "bond_dissociation_enthalpy_ev": 3.704}
{"bond": "C-C", "radicals_formed": "[CH2]CC(C)O[N+](=O)[O-] + [CH2]N", "bond_dissociation_enthalpy_ev": 3.592}
{"bond": "N-O", "radicals_formed": "CC([O])CCCN + O=[N+][O-]", "bond_dissociation_enthalpy_ev": 1.853}

CCc1cncc(OC)c1

{"bond": "C-H", "radicals_formed": "CCc1[c]c(OC)cnc1 + hydrogen atom, [H]", "bond_dissociation_enthalpy_ev": 4.852}
{"bond": "C-H", "radicals_formed": "CCc1[c]ncc(OC)c1 + hydrogen atom, [H]", "bond_dissociation_enthalpy_ev": 4.660}
{"bond": "C-H", "radicals_formed": "CCc1cn[c]c(OC)c1 + hydrogen atom, [H]", "bond_dissociation_enthalpy_ev": 4.580}
{"bond": "C-C", "radicals_formed": "ethyl radical, [CH2]C + COc1c[c]cnc1", "bond_dissociation_enthalpy_ev": 4.439}
{"bond": "C-H", "radicals_formed": "[CH2]Cc1cncc(OC)c1 + hydrogen atom, [H]", "bond_dissociation_enthalpy_ev": 4.403}
{"bond": "C-O", "radicals_formed": "CCc1c[c]cnc1 + methoxy radical, C[O]", "bond_dissociation_enthalpy_ev": 4.390}
{"bond": "C-H", "radicals_formed": "[CH2]Oc1cncc(CC)c1 + hydrogen atom, [H]", "bond_dissociation_enthalpy_ev": 4.238}
{"bond": "C-H", "radicals_formed": "C[CH]c1cncc(OC)c1 + hydrogen atom, [H]", "bond_dissociation_enthalpy_ev": 3.775}
{"bond": "C-C", "radicals_formed": "methyl radical, [CH3] + [CH2]c1cncc(OC)c1", "bond_dissociation_enthalpy_ev": 3.361}
{"bond": "C-O", "radicals_formed": "CCc1cncc([O])c1 + methyl radical, [CH3]", "bond_dissociation_enthalpy_ev": 2.826}

C#Cc1ccnc(C#N)c1

{"bond": "C-C", "radicals_formed": "[C]#C + N#Cc1c[c]ccn1", "bond_dissociation_enthalpy_ev": 6.015}
{"bond": "C-H", "radicals_formed": "[C]#Cc1ccnc(C#N)c1 + hydrogen atom, [H]", "bond_dissociation_enthalpy_ev": 5.822}
{"bond": "C-C", "radicals_formed": "C#Cc1c[c]ncc1 + [C]#N", "bond_dissociation_enthalpy_ev": 5.450}
{"bond": "C-H", "radicals_formed": "C#Cc1[c]c(C#N)ncc1 + hydrogen atom, [H]", "bond_dissociation_enthalpy_ev": 5.026}
{"bond": "C-H", "radicals_formed": "C#Cc1[c]cnc(C#N)c1 + hydrogen atom, [H]", "bond_dissociation_enthalpy_ev": 4.996}
{"bond": "C-H", "radicals_formed": "C#Cc1c[c]nc(C#N)c1 + hydrogen atom, [H]", "bond_dissociation_enthalpy_ev": 4.709}

CC(=S)OCS

{"bond": "C-H", "radicals_formed": "CC(=S)O[CH]S + hydrogen atom, [H]", "bond_dissociation_enthalpy_ev": 4.233}
{"bond": "C-O", "radicals_formed": "C[C]=S + [O]CS", "bond_dissociation_enthalpy_ev": 4.107}
{"bond": "C-H", "radicals_formed": "[CH2]C(=S)OCS + hydrogen atom, [H]", "bond_dissociation_enthalpy_ev": 3.962}
{"bond": "C-C", "radicals_formed": "methyl radical, [CH3] + S=[C]OCS", "bond_dissociation_enthalpy_ev": 3.942}
{"bond": "S-H", "radicals_formed": "CC(=S)OC[S] + hydrogen atom, [H]", "bond_dissociation_enthalpy_ev": 3.653}
{"bond": "C-S", "radicals_formed": "[CH2]OC(C)=S + sulfanyl radical, [SH]", "bond_dissociation_enthalpy_ev": 3.227}
{"bond": "C-O", "radicals_formed": "CC([O])=S + [CH2]S", "bond_dissociation_enthalpy_ev": 2.525}